# Vibrations, calculated (isolated molecules, harmonic)

## COCCCOc1cncc(CO[C@@H]2CCCSC2)c1, C15H23NO3S

Vibrational wavenumbers, cm⁻¹: 5, 18, 26, 33, 42, 73, 90, 110, 112, 142, 182, 199, 212, 227, 244, 281, 292, 318, 323, 325, 337, 363, 405, 420, 464, 472, 495, 522, 552, 559, 601, 642, 690, 722, 734, 788, 792, 809, 845, 878, 880, 907, 919, 920, 935, 948, 961, 983, 1004, 1033, 1051, 1057, 1067, 1084, 1085, 1098, 1106, 1124, 1145, 1153, 1170, 1175, 1192, 1199, 1215, 1229, 1242, 1255, 1262, 1266, 1285, 1290, 1298, 1318, 1322, 1330, 1346, 1352, 1361, 1384, 1393, 1398, 1405, 1422, 1428, 1467, 1469, 1471, 1482, 1486, 1490, 1495, 1498, 1500, 1503, 1513, 1524, 1530, 1626, 1638, 2962, 2997, 3012, 3014, 3020, 3026, 3030, 3034, 3039, 3046, 3053, 3061, 3078, 3084, 3087, 3106, 3108, 3109, 3145, 3146, 3163, 3179, 3212
Zero-point energy: 967 kJ/mol
Entropy at 298.15 K (vibrations below 60 cm^-1 counted as 60): 617.6 J/(mol K)
Rotational constants (GHz): 0.312, 0.194, 0.136

## C[Si](C)(C)NC(=O)c1nocc1F, C7H11FN2O2Si

Vibrational wavenumbers, cm⁻¹: 27, 44, 74, 82, 139, 151, 158, 161, 176, 177, 203, 207, 251, 285, 287, 349, 423, 517, 592, 603, 630, 650, 683, 689, 706, 708, 745, 775, 781, 802, 816, 840, 874, 885, 887, 926, 965, 1144, 1152, 1274, 1290, 1292, 1299, 1302, 1442, 1454, 1462, 1464, 1464, 1472, 1472, 1481, 1542, 1666, 1747, 3030, 3032, 3033, 3112, 3113, 3115, 3115, 3130, 3131, 3296, 3577
Zero-point energy: 469 kJ/mol
Entropy at 298.15 K (vibrations below 60 cm^-1 counted as 60): 513.4 J/(mol K)
Rotational constants (GHz): 1.451, 0.362, 0.319

## NC(=O)[C@@H](O)C(=O)CC=O, C5H7NO4

Vibrational wavenumbers, cm⁻¹: 28, 59, 94, 117, 153, 222, 299, 322, 367, 384, 456, 510, 534, 550, 598, 648, 703, 742, 785, 898, 929, 938, 1036, 1104, 1137, 1192, 1220, 1276, 1334, 1341, 1392, 1416, 1427, 1441, 1600, 1759, 1766, 1783, 2962, 3052, 3056, 3112, 3598, 3673, 3742
Zero-point energy: 333 kJ/mol
Entropy at 298.15 K (vibrations below 60 cm^-1 counted as 60): 420.5 J/(mol K)
Rotational constants (GHz): 1.944, 1.030, 0.843

## NN[C@@H]1[C@@H]2[C@@H](CC[C@H]1SC[C@H]1CCCS1)CC[C@H]2C(=O)O, C15H26N2O2S2

Vibrational wavenumbers, cm⁻¹: 25, 34, 44, 61, 79, 86, 106, 133, 138, 168, 174, 190, 210, 243, 256, 277, 294, 309, 320, 341, 359, 364, 388, 409, 431, 452, 463, 497, 507, 514, 524, 598, 638, 645, 661, 701, 738, 757, 794, 806, 842, 860, 879, 890, 895, 903, 915, 929, 941, 965, 968, 989, 998, 1012, 1036, 1038, 1053, 1064, 1067, 1082, 1083, 1091, 1114, 1125, 1131, 1150, 1160, 1160, 1168, 1184, 1190, 1198, 1201, 1235, 1245, 1250, 1260, 1265, 1272, 1294, 1298, 1305, 1312, 1316, 1330, 1338, 1340, 1342, 1350, 1359, 1362, 1373, 1373, 1374, 1376, 1402, 1414, 1469, 1487, 1490, 1491, 1493, 1495, 1499, 1506, 1510, 1529, 1679, 1816, 2967, 2989, 3018, 3023, 3025, 3030, 3030, 3033, 3037, 3051, 3053, 3062, 3064, 3071, 3078, 3092, 3092, 3098, 3101, 3106, 3135, 3139, 3168, 3442, 3452, 3562
Zero-point energy: 1078 kJ/mol
Entropy at 298.15 K (vibrations below 60 cm^-1 counted as 60): 617.5 J/(mol K)
Rotational constants (GHz): 0.399, 0.171, 0.148

## NN[C@@H]1[C@@H]2[C@H](CC[C@H]1SC[C@H]1CCCS1)CC[C@H]2C(=O)O, C15H26N2O2S2

Vibrational wavenumbers, cm⁻¹: 18, 21, 36, 44, 54, 70, 94, 129, 140, 150, 166, 171, 204, 235, 256, 271, 284, 292, 308, 331, 347, 369, 383, 407, 432, 465, 474, 522, 527, 540, 558, 587, 618, 641, 663, 700, 713, 717, 759, 780, 788, 817, 845, 862, 880, 898, 906, 907, 922, 933, 953, 978, 984, 993, 996, 1019, 1040, 1042, 1056, 1062, 1078, 1087, 1093, 1115, 1123, 1129, 1141, 1150, 1173, 1182, 1190, 1207, 1213, 1217, 1238, 1246, 1250, 1275, 1282, 1296, 1300, 1303, 1310, 1313, 1316, 1329, 1333, 1333, 1347, 1353, 1359, 1360, 1367, 1378, 1386, 1396, 1398, 1421, 1453, 1488, 1490, 1497, 1500, 1504, 1507, 1507, 1512, 1684, 1817, 3009, 3018, 3026, 3030, 3031, 3034, 3044, 3048, 3055, 3060, 3062, 3064, 3082, 3085, 3086, 3096, 3099, 3101, 3106, 3116, 3125, 3142, 3468, 3489, 3551, 3754
Zero-point energy: 1077 kJ/mol
Entropy at 298.15 K (vibrations below 60 cm^-1 counted as 60): 627.8 J/(mol K)
Rotational constants (GHz): 0.457, 0.155, 0.126

## CCCOC(=O)[C@@H](O)c1ccccc1, C11H14O3

Vibrational wavenumbers, cm⁻¹: 15, 33, 46, 64, 99, 146, 179, 217, 222, 263, 296, 343, 361, 409, 427, 445, 482, 526, 603, 626, 684, 710, 747, 776, 809, 859, 875, 896, 922, 932, 951, 986, 989, 1007, 1019, 1048, 1085, 1095, 1134, 1143, 1173, 1185, 1195, 1221, 1247, 1281, 1298, 1312, 1322, 1346, 1375, 1386, 1415, 1425, 1451, 1488, 1488, 1505, 1518, 1520, 1532, 1636, 1652, 1780, 3037, 3041, 3046, 3065, 3087, 3116, 3122, 3128, 3174, 3184, 3193, 3203, 3210, 3728
Zero-point energy: 613 kJ/mol
Entropy at 298.15 K (vibrations below 60 cm^-1 counted as 60): 490.4 J/(mol K)
Rotational constants (GHz): 0.846, 0.562, 0.388